Isomers of C14H15FO (calculated, isolated molecules, 298.15 K, ±1.1 kJ/mol):

| isomer | enthalpy above the lowest of these (kJ/mol) |
| --- | --- |
| O=C1[C@H](C2CC2)CC[C@@H]1c1ccc(F)cc1 | 0.8 |
| O=C1[C@@H](c2ccc(F)cc2)CC[C@@H]1C1CC1 | 0.0 |